Tautomeric equilibria, calculated (isolated molecules, 298.15 K, ±1.9 kJ/mol)

tautomer A               tautomer B               ΔH (A to B) (kJ/mol)  ΔG (A to B) (kJ/mol)
COc1c[nH]c(=S)cn1        COc1cnc(S)cn1            -30                   -31
COCC(F)C(O)=NCCc1ccccc1  COCC(F)C(=O)NCCc1ccccc1  -75                   -74
COCC(F)=C(O)NCCc1ccccc1  COCC(F)C(=O)NCCc1ccccc1  -116                  -117
C=C(O)c1ccc(CN)o1        CC(=O)c1ccc(CN)o1        -50                   -53
C=CCN=C(O)OCC            C=CCNC(=O)OCC            -79                   -79